Bond dissociation enthalpy by substituent, computed (isolated molecules, 298.15 K, ±0.6 kcal/mol)

substituent	molecule	product	bond dissociation enthalpy (kcal/mol)
tert-butyl	CC(C)(C)C(C)(C)CC#N	[CH2]C(C)(CC#N)C(C)(C)C + [H]	102.0
benzyl	CC(C)(CC#N)Cc1ccccc1	[CH2]C(C)(CC#N)Cc1ccccc1 + [H]	102.5
vinyl	C=CC(C)(C)CC#N	[CH2]C(C)(C=C)CC#N + [H]	103.1
methylthio	CSC(C)(C)CC#N	[CH2]C(C)(CC#N)SC + [H]	101.4
mercapto	CC(C)(S)CC#N	[CH2]C(C)(S)CC#N + [H]	102.2
hydroxymethyl	CC(C)(CO)CC#N	[CH2]C(C)(CO)CC#N + [H]	102.8
cyclopropyl	CC(C)(CC#N)C1CC1	[CH2]C(C)(CC#N)C1CC1 + [H]	102.3
ethynyl	C#CC(C)(C)CC#N	C#CC([CH2])(C)CC#N + [H]	103.5

substituent	molecule	product	bond dissociation enthalpy (kcal/mol)
benzyl	O=C(CO)C(O)Cc1ccccc1	[O]CC(=O)C(O)Cc1ccccc1 + [H]	108.3
2-thienyl	O=C(CO)C(O)c1cccs1	[O]CC(=O)C(O)c1cccs1 + [H]	107.0
4-chlorophenyl	O=C(CO)C(O)c1ccc(Cl)cc1	[O]CC(=O)C(O)c1ccc(Cl)cc1 + [H]	107.6
4-cyanophenyl	N#Cc1ccc(C(O)C(=O)CO)cc1	N#Cc1ccc(C(O)C(=O)C[O])cc1 + [H]	107.4
aminomethyl	NCC(O)C(=O)CO	NCC(O)C(=O)C[O] + [H]	110.0
2-oxopropyl	CC(=O)CC(O)C(=O)CO	CC(=O)CC(O)C(=O)C[O] + [H]	107.9
H	O=C(CO)CO	[O]CC(=O)CO + [H]	107.8
cyclobutyl	O=C(CO)C(O)C1CCC1	[O]CC(=O)C(O)C1CCC1 + [H]	107.9

substituent	molecule	product	bond dissociation enthalpy (kcal/mol)
isopropyl	CC(=O)Nc1cccc(C(C)C)n1	CC(=O)Nc1cc[c]c(C(C)C)n1 + [H]	114.0
methoxy	COc1cccc(NC(C)=O)n1	COc1[c]ccc(NC(C)=O)n1 + [H]	115.8
cyano	CC(=O)Nc1cccc(C#N)n1	CC(=O)Nc1cc[c]c(C#N)n1 + [H]	115.7
fluoro	CC(=O)Nc1cccc(F)n1	CC(=O)Nc1cc[c]c(F)n1 + [H]	116.2
ethyl	CCc1cccc(NC(C)=O)n1	CCc1[c]ccc(NC(C)=O)n1 + [H]	113.9
amino	CC(=O)Nc1cccc(N)n1	CC(=O)Nc1cc[c]c(N)n1 + [H]	114.2
benzyl	CC(=O)Nc1cccc(Cc2ccccc2)n1	CC(=O)Nc1cc[c]c(Cc2ccccc2)n1 + [H]	114.0
H	2-acetamidopyridine (CC(=O)Nc1ccccn1)	CC(=O)Nc1cc[c]cn1 + [H]	114.4